Reaction thermochemistry (computed, isolated molecules, 298.15 K, ±0.03 eV)

| reaction | type | reaction enthalpy (eV) | ΔG (eV) |
| --- | --- | --- | --- |
| N#Cc1ccc(Br)nc1 + O → NC(=O)c1ccc(Br)nc1 | addition of water to the C≡N bond | -0.831 | -0.343 |
| N#Cc1ccc(Br)nc1 + O[N+](=O)[O-] → N#Cc1cnc(Br)c([N+](=O)[O-])c1 + O | nitration of the aromatic ring with nitric acid | -0.828 | -0.773 |
| N#Cc1ccc(C#N)nc1 + C → C#N + Cc1ccc(C#N)nc1 | exchange of groups with methane | 0.196 | 0.151 |
| N#Cc1ccc(C#N)nc1 + ClCl → N#Cc1cc(Cl)c(C#N)cn1 + Cl | chlorination of the aromatic ring | -1.146 | -1.125 |
| N#Cc1ccc(C(=O)O)cn1 + ClCl → N#Cc1ncc(C(=O)O)cc1Cl + Cl | chlorination of the aromatic ring | -1.123 | -1.099 |
| N#Cc1ccc(C(F)(F)F)cn1 + ClCl → N#Cc1cc(Cl)c(C(F)(F)F)cn1 + Cl | chlorination of the aromatic ring | -1.099 | -1.066 |